**Reaction enthalpies from bond strengths, computed (isolated molecules, 298.15 K, bond dissociation enthalpies in kcal/mol, from a machine-learned potential, ±0.4 kcal/mol)**

OOCC(F)F + water, O → OCC(F)F + hydrogen peroxide, OO: ΔH 5.4 kcal/mol
  broken: C-O in OOCC(F)F 69.5, O-H in water, O 118.6
  formed: C-O in OCC(F)F 95.8, O-H in hydrogen peroxide, OO 86.9

C=CNC(C=C)C=C + hydrogen bromide, Br → C=CNC(Br)C=C + ethylene, C=C: ΔH 2.0 kcal/mol
  broken: C-C in C=CNC(C=C)C=C 77.4, Br-H in hydrogen bromide, Br 87.2
  formed: C-Br in C=CNC(Br)C=C 52.1, C-H in ethylene, C=C 110.5

ethylene, C=C + hydrogen peroxide, OO → water, O + vinyl alcohol, C=CO: ΔH -67.7 kcal/mol
  broken: H-C in ethylene, C=C 110.5, O-O in hydrogen peroxide, OO 50.1
  formed: H-O in water, O 118.6, C-O in vinyl alcohol, C=CO 109.7